## Geometry and vibrations (computed, isolated molecules, Å, at the energy minimum)

### CC#C[C@H]1C=C[C@@H](C)C=C1, C10H12

Harmonic vibrations (cm^-1): 12, 30, 88, 117, 230, 236, 268, 285, 310, 399, 419, 519, 539, 574, 583, 709, 746, 804, 857, 905, 942, 952, 995, 997, 1047, 1055, 1058, 1063, 1104, 1144, 1173, 1188, 1222, 1300, 1319, 1338, 1373, 1404, 1410, 1419, 1446, 1493, 1494, 1501, 1508, 1689, 1735, 2313, 2993, 2995, 3033, 3048, 3112, 3118, 3122, 3122, 3149, 3150, 3178, 3180
Zero-point energy: 5.115 eV
Entropy at 298.15 K (vibrations below 60 cm^-1 counted as 60): 421.6 J/(mol K)
Rotational constants (GHz): 2.593, 0.685, 0.684

22
CC#C[C@H]1C=C[C@@H](C)C=C1 C10H12
C 0.944 0.516 -1.680
C 0.305 -1.422 1.191
H -1.405 3.032 -1.622
H -2.511 0.680 -1.433
H -2.140 -1.276 -0.088
H 2.167 -0.935 -0.790
H 0.080 -2.371 -0.640
H -0.583 1.151 -3.000
C -0.404 1.125 -1.919
C 0.062 -1.343 -0.258
C 0.750 -1.506 3.819
H 1.790 1.021 -2.133
C 0.507 -1.466 2.380
H 1.631 -0.920 4.075
C 1.160 -0.568 -0.938
H -0.263 2.600 -0.343
C -1.299 -0.763 -0.537
H -0.098 -1.095 4.363
H 0.910 -2.527 4.159
C -0.437 2.574 -1.418
H 0.333 3.170 -1.907
C -1.498 0.323 -1.282

### C=C[C@@H](O)/C=C/Cl, C5H7ClO

Harmonic vibrations (cm^-1): 74, 94, 169, 195, 298, 309, 351, 376, 428, 645, 706, 811, 863, 904, 953, 961, 1007, 1021, 1130, 1158, 1215, 1275, 1306, 1311, 1334, 1410, 1462, 1685, 1689, 2994, 3144, 3164, 3189, 3239, 3245, 3842
Zero-point energy: 2.973 eV
Entropy at 298.15 K (vibrations below 60 cm^-1 counted as 60): 372.5 J/(mol K)
Rotational constants (GHz): 5.336, 0.899, 0.802

14
C=C[C@@H](O)/C=C/Cl C5H7ClO
H -0.357 1.002 -1.087
C -0.058 0.112 -0.518
C 1.682 1.679 0.343
H -1.592 0.439 1.032
H 1.279 2.483 -0.260
H -1.410 -2.290 -0.373
H 1.534 -0.340 0.929
H 1.035 -0.707 -1.893
H 2.537 1.904 0.962
C -1.749 -1.516 0.294
C -1.212 -0.304 0.343
C 1.133 0.466 0.325
O 0.248 -0.955 -1.404
Cl -3.070 -1.975 1.308